**Computed proton affinities (isolated molecules, 298.15 K, from a machine-learned potential, ±2 kJ/mol)**

COC(=O)C1C=CCCC1C(C)(C)C:

ion formed                    atom  proton affinity (kJ/mol)
COC(=[OH+])C1C=CCCC1C(C)(C)C  O     863.6
C[OH+]C(=O)C1C=CCCC1C(C)(C)C  O     785.6

CS(=O)(=O)COc1cccc(C(=O)O)c1:

ion formed                         atom  proton affinity (kJ/mol)
CS(=O)(=O)COc1cccc(C(O)=[OH+])c1   O     858.1
CS(=O)(=O)COc1cccc(C(=O)[OH2+])c1  O     790.0
CS(=O)(=O)C[OH+]c1cccc(C(=O)O)c1   O     772.5